Calculated enthalpies of homolysis of CC(=O)NCC(=O)C=C(O)c1ccc(C)cc1 (gas phase, 298.15 K, some bonds left out, machine-learned potential, ±0.6 kcal/mol):

bond: radicals formed | enthalpy of homolysis (kcal/mol)
C-C: methyl radical ([CH3]) + Cc1ccc(C(O)=CC(=O)CN[C]=O)cc1 | 89.0
C-N: acetyl radical (C[C]=O) + Cc1ccc(C(O)=CC(=O)C[NH])cc1 | 97.3
C-N: CC([NH])=O + [CH2]C(=O)C=C(O)c1ccc(C)cc1 | 90.7
C-C: [CH2]NC(C)=O + Cc1ccc(C(O)=C[C]=O)cc1 | 83.4
C-C: CC(=O)NC[C]=O + [CH]=C(O)c1ccc(C)cc1 | 113.2
C-O: CC(=O)NCC(=O)C=[C]c1ccc(C)cc1 + hydroxyl radical ([OH]) | 113.9
C-C: CC(=O)NCC(=O)C=C(O)c1cc[c]cc1 + methyl radical ([CH3]) | 104.0
C-H: [CH2]C(=O)NCC(=O)C=C(O)c1ccc(C)cc1 + hydrogen atom ([H]) | 98.4
N-H: CC(=O)[N]CC(=O)C=C(O)c1ccc(C)cc1 + hydrogen atom ([H]) | 108.8
C-H: CC(=O)N[CH]C(=O)C=C(O)c1ccc(C)cc1 + hydrogen atom ([H]) | 80.0
C-H: CC(=O)NCC(=O)[C]=C(O)c1ccc(C)cc1 + hydrogen atom ([H]) | 116.0
O-H: CC(=O)NCC(=O)C=C([O])c1ccc(C)cc1 + hydrogen atom ([H]) | 95.8
C-H: CC(=O)NCC(=O)C=C(O)c1[c]cc(C)cc1 + hydrogen atom ([H]) | 111.8
C-H: CC(=O)NCC(=O)C=C(O)c1c[c]c(C)cc1 + hydrogen atom ([H]) | 112.8
C-H: [CH2]c1ccc(C(O)=CC(=O)CNC(C)=O)cc1 + hydrogen atom ([H]) | 88.4